Computed positions (nm), a molecule relaxed and distorted. Atoms in the order of the SMILES, hydrogens last

## NC[C@H]1CCC=C[C@@H]1CC(=O)O

51.3 kJ/mol higher:
atom,x (nm),y (nm),z (nm)
N1,0.0982,-0.2269,0.0748
C2,-0.0126,-0.1453,0.1279
C3,-0.0652,-0.0426,0.0243
C4,-0.1834,0.0270,0.0936
C5,-0.2506,0.1297,-0.0026
C6,-0.1454,0.2142,-0.0680
C7,-0.0215,0.1864,-0.0764
C8,0.0433,0.0527,-0.0219
C9,0.1289,-0.0025,-0.1341
C10,0.2740,0.0080,-0.1020
O11,0.3560,0.0897,-0.1490
O12,0.3183,-0.0743,0.0000
H13,0.1330,-0.2891,0.1473
H14,0.0640,-0.2861,-0.0044
H15,0.0284,-0.0936,0.2113
H16,-0.0955,-0.2071,0.1627
H17,-0.1073,-0.0959,-0.0592
H18,-0.1448,0.0831,0.1783
H19,-0.2539,-0.0490,0.1284
H20,-0.3090,0.0746,-0.0780
H21,-0.3240,0.1909,0.0521
H22,-0.1842,0.3052,-0.1088
H23,0.0539,0.2534,-0.1182
H24,0.1070,0.0790,0.0632
H25,0.1178,0.0501,-0.2301
H26,0.1103,-0.1078,-0.1531
H27,0.2439,-0.1318,0.0275

Relaxed:
atom,x (nm),y (nm),z (nm)
N1,0.0997,-0.2269,0.0744
C2,-0.0111,-0.1454,0.1264
C3,-0.0655,-0.0439,0.0265
C4,-0.1816,0.0297,0.0934
C5,-0.2494,0.1272,-0.0013
C6,-0.1478,0.2153,-0.0674
C7,-0.0183,0.1842,-0.0723
C8,0.0414,0.0552,-0.0222
C9,0.1325,-0.0026,-0.1343
C10,0.2792,0.0085,-0.0989
O11,0.3544,0.0870,-0.1505
O12,0.3199,-0.0740,-0.0016
H13,0.1320,-0.2898,0.1470
H14,0.0665,-0.2862,-0.0008
H15,0.0269,-0.0909,0.2131
H16,-0.0941,-0.2077,0.1613
H17,-0.1051,-0.0973,-0.0609
H18,-0.1426,0.0849,0.1794
H19,-0.2538,-0.0427,0.1318
H20,-0.3069,0.0729,-0.0770
H21,-0.3214,0.1886,0.0532
H22,-0.1815,0.3085,-0.1112
H23,0.0517,0.2527,-0.1188
H24,0.1051,0.0792,0.0639
H25,0.1170,0.0517,-0.2273
H26,0.1083,-0.1073,-0.1524
H27,0.2444,-0.1312,0.0263